Geometry, calculated (isolated molecules, Å, at the energy minimum)

O=C(N[C@H]1C[C@H]2CSCS[C@@H]2N1)N[C@@H]1CCCCC[C@H](F)O1, C14H24FN3O2S2:

46
O=C(N[C@H]1C[C@H]2CSCS[C@@H]2N1)N[C@@H]1CCCCC[C@H](F)O1 C14H24FN3O2S2
H 1.2025 0.8168 -3.3747
O -1.1415 -3.1428 -0.3389
H -4.6989 1.9298 0.9125
N -2.7401 -1.6781 1.6944
C -3.2572 -0.3302 1.7318
C 3.6612 1.2265 -0.6065
H 3.9317 1.0225 0.4298
C 0.6877 -0.3783 -1.6656
H -2.2141 2.1876 2.2055
F 1.6068 1.8722 0.3890
C -1.3068 -1.5363 1.8890
H 0.5183 -0.7361 -3.7467
O 1.7104 -0.0951 -0.6956
H -6.1893 1.8044 1.8555
N -0.6106 -1.1597 0.6545
H 2.7636 -1.7210 -2.7480
S -5.0587 -0.2754 1.7902
N 0.2522 -1.7110 -1.4206
C 3.8161 0.1519 -2.9800
H 5.3823 0.3917 -1.5296
H 4.6536 -0.1842 -3.5925
H -0.8346 -0.7330 3.8664
C -2.5988 0.2159 2.9923
C -1.1808 -0.3784 2.8990
H 1.7922 1.7464 -1.5790
C 2.6393 -0.7875 -3.3018
C -0.5391 -2.0819 -0.3526
H -0.4651 0.3647 2.5417
H 4.0102 2.2326 -0.8432
C -2.6736 1.7266 3.0829
H -0.1336 0.3256 -1.4909
S -4.3778 2.3171 3.2643
C 1.2265 -0.2346 -3.0844
H -2.9449 -2.1934 0.8475
C 4.3103 0.1909 -1.5252
H 0.1646 -0.5190 0.7306
H -3.1242 -0.2226 3.8408
H 3.5841 1.1627 -3.3322
C -5.1371 1.5302 1.8274
H -0.9037 -2.4802 2.2514
H -2.1534 2.0975 3.9661
H 4.1811 -0.7992 -1.0885
H -2.9463 0.2763 0.8663
H 2.7156 -1.0451 -4.3590
H 0.2620 -2.3774 -2.1717
C 2.1578 1.2109 -0.7021

Rotational constants (GHz): 0.451, 0.114, 0.102

O=C(N[C@H]1C[C@@H]2CSCS[C@H]2N1)N[C@H]1CCCCC[C@H](F)O1, C14H24FN3O2S2:

46
O=C(N[C@H]1C[C@@H]2CSCS[C@H]2N1)N[C@H]1CCCCC[C@H](F)O1 C14H24FN3O2S2
H -4.2015 3.2862 0.1308
C -2.8800 1.8557 0.9760
C 5.1104 -0.0109 3.1587
C 3.5018 -1.0667 1.3196
C 2.1010 -1.4258 -0.5455
N 0.7135 -1.1353 -0.8425
C -3.6658 2.4011 -0.2143
O 0.1874 -3.3496 -0.6141
C 3.4300 0.2610 0.5795
S 5.1412 1.5838 2.3137
C 3.0058 -0.2096 -0.8129
H 4.4342 -1.5847 1.0418
H -5.1325 0.7993 -0.1075
H 2.2772 -2.7276 1.0609
C -4.1642 0.5782 -2.0323
H 0.3577 -0.2596 -0.4826
H 5.8923 -0.6565 2.7574
C -1.9667 -0.6037 -1.3864
H 2.4911 0.5582 -1.3877
H -3.9603 -1.2156 -0.8488
H 5.5488 0.4469 0.2305
H -3.5199 1.7647 1.8551
H -2.1131 -2.6249 -0.8136
C -0.1603 -2.1890 -0.7437
C 4.7267 1.0422 0.6356
H 2.3717 -2.2712 -1.1756
F -1.2948 0.2445 1.6467
H -3.5363 -1.4199 -2.5315
H -1.4204 -0.3580 -2.2983
H -2.0721 2.5419 1.2318
H 5.3354 0.1942 4.2029
C -4.6727 1.4418 -0.8657
C -3.4534 -0.7316 -1.6883
H 3.8822 -0.5222 -1.3827
H -2.9851 -0.3079 0.7778
H -2.9646 2.7408 -0.9771
C -2.2655 0.5066 0.7007
N 2.3059 -1.7360 0.8736
O -1.6672 0.5169 -0.5509
N -1.4933 -1.8335 -0.8226
H 2.6310 0.8460 1.0394
H -3.5224 1.1859 -2.6754
H 4.6601 1.9597 0.0508
S 3.5256 -0.8772 3.1178
H -5.4856 2.0495 -1.2654
H -5.0333 0.3118 -2.6355

Rotational constants (GHz): 0.441, 0.114, 0.103

C#C[C@H]1CCCC[C@H](C[C@H]2SCCN2[C@H](O)[C@@H]2CCCSC2)C1, C19H31NOS2:

54
C#C[C@H]1CCCC[C@H](C[C@H]2SCCN2[C@H](O)[C@@H]2CCCSC2)C1 C19H31NOS2
C -0.2300 1.3689 2.1879
C 2.7899 0.5924 -2.5607
H -0.5870 0.0459 -2.7796
H -1.5439 -1.1531 2.5076
H -4.2714 -1.9092 0.1286
H -0.4941 -1.7105 -2.8886
H -1.3299 2.3769 0.1162
C -1.6842 1.3422 0.0969
H 4.2025 1.1092 2.5613
H -4.8588 0.1895 -0.8156
H -2.0789 -5.2013 1.4113
C 2.6260 0.2962 -0.0797
H 3.4531 -0.2731 -2.6447
C -3.1646 1.3751 -0.2825
H 3.1171 -0.9719 2.0706
C -3.7944 0.0315 -0.6309
C -1.2989 -0.8105 1.4991
H -3.9723 -0.7376 1.3946
H 0.3584 -0.9972 -0.7026
H -3.7155 1.8242 0.5497
S 2.2658 2.5203 2.4335
C 0.1059 -0.7978 -2.8357
C -2.1396 -3.0056 0.8478
H -0.2615 -1.0927 1.3199
H 3.1308 -0.6734 -0.0889
H -3.3703 -0.3292 -1.5734
H 3.4120 1.4721 -2.4190
H 3.3563 2.0411 0.4385
S 1.9251 0.8354 -4.1256
C -2.1822 -1.5817 0.5063
H 3.1994 0.9636 4.0225
H 0.8938 2.0735 0.4860
H -2.2935 0.9790 2.0872
C 0.9764 -0.8413 -1.5841
H -1.1029 0.8365 -0.6790
C 1.8325 0.4089 -1.3872
N 1.7560 0.2741 1.0898
H 1.1850 1.2907 -1.3524
H 1.5921 -1.5345 -4.2191
H 1.6452 -1.7078 -1.6488
C -2.1061 -4.1727 1.1509
C 3.1864 1.0359 2.9378
C 0.9315 -0.6720 -4.1065
C -1.4245 0.7187 1.4739
H -0.0282 0.8397 3.1223
H -3.2970 2.0447 -1.1351
C -3.6324 -1.0726 0.4107
C 1.0733 1.5105 1.3993
H -1.7467 -1.4847 -0.4933
H -0.5098 2.3845 2.4762
C 2.4370 -0.1554 2.3049
H 1.6929 -0.5267 3.0088
H 0.2953 -0.6201 -4.9888
O 3.6787 1.2517 -0.0186

Rotational constants (GHz): 0.226, 0.192, 0.134

C#C[C@H]1CCCC[C@@H](C[C@H]2SCCN2[C@H](O)[C@H]2CCCSC2)C1, C19H31NOS2:

54
C#C[C@H]1CCCC[C@@H](C[C@H]2SCCN2[C@H](O)[C@H]2CCCSC2)C1 C19H31NOS2
H 0.9999 0.7259 -0.1491
C 2.7159 -1.5129 -0.5375
H 0.2280 -0.9522 -4.4890
C -4.2645 -0.6699 2.3452
H -1.9660 4.1303 1.4364
H 0.8004 1.9601 -3.8174
C -2.5950 1.3605 1.8713
H 3.2868 -3.4492 2.5321
H -4.9268 -1.4771 2.5350
C 0.1427 1.1482 -4.1248
C -2.3198 2.1029 3.1892
C -0.3027 0.2491 -1.7759
H 3.8095 -3.8321 0.8922
H 0.2979 -3.9748 -0.5160
H -0.4820 4.8051 2.0619
H 1.8244 -0.2115 -4.2758
C 3.0587 -3.2971 1.4781
C 0.8554 -1.8770 -2.1549
H -0.2111 2.5335 3.3280
H -0.9619 -0.4685 -1.2877
C 1.3175 -2.0941 -0.7170
C 0.2624 1.2450 -0.7690
H 1.9876 -4.1192 -0.9676
C -0.9861 3.8623 1.8428
C 1.6622 -3.7939 1.1380
H 1.5970 -2.3075 -2.8387
O -0.3827 -2.5677 -2.3021
H 0.1004 3.8268 -0.0114
S -1.3121 1.0704 -3.0563
C 0.7933 -0.2024 -3.9183
H 0.7949 2.8364 1.2556
C -1.3241 0.8730 1.1495
H 0.9378 -3.2859 1.7785
H -1.2520 3.7681 3.9825
H -0.5533 0.6088 1.8803
H -0.1715 1.3062 -5.1531
H 3.4340 -2.0782 -1.1385
S 3.2516 -1.5248 1.1836
C -0.7771 1.8926 0.1456
H -0.7374 -2.3719 -3.1732
C -1.1418 3.0764 3.1462
H 2.7520 -0.4764 -0.8663
H -3.1068 2.0471 1.1906
H 1.6037 -4.8611 1.3646
H -3.2315 2.6347 3.4677
N 0.7719 -0.4703 -2.4804
C -3.5177 0.2514 2.1245
H -2.1435 1.3625 3.9713
H -1.6165 2.2242 -0.4776
H 0.6287 -1.5545 -0.0592
C 1.2893 -3.5701 -0.3250
H 0.8062 2.0164 -1.3215
C -0.1537 3.1301 0.7915
H -1.5728 -0.0476 0.6210

Rotational constants (GHz): 0.230, 0.160, 0.125

O=C(O)/C=N\Cc1ccccc1, C9H9NO2:

21
O=C(O)/C=N\Cc1ccccc1 C9H9NO2
C -0.5188 1.7902 -0.8499
H 2.9823 1.5520 0.7547
C 2.0012 1.6218 0.3062
C -1.7567 -1.8135 0.5705
H 0.0985 -1.5333 -1.2302
O -1.1166 -3.7031 1.7694
C 1.3611 0.4682 -0.1385
C 1.3808 2.8583 0.1771
H 1.8336 -0.4977 -0.0265
H -0.3699 3.9001 -0.5038
H -1.5017 1.8507 -1.2979
H -0.9948 -0.5298 -2.2051
H 1.8779 3.7535 0.5228
C -0.6336 -2.7265 0.9778
O 0.5300 -2.6342 0.6861
H -2.6616 -1.9412 1.1562
H -0.3645 -4.2573 2.0140
C 0.1008 0.5466 -0.7247
N -1.7649 -0.9449 -0.3536
C 0.1168 2.9405 -0.4007
C -0.6000 -0.7005 -1.2040

Rotational constants (GHz): 2.142, 0.518, 0.457

N#C/C=C/[C@H]1C[C@@H]1CN, C7H10N2:

19
N#C/C=C/[C@H]1C[C@@H]1CN C7H10N2
H -0.0010 1.3554 1.0787
H 0.5284 2.1920 -2.8287
C 0.8421 -0.0379 -0.4031
H 1.6556 1.9071 -0.6517
N 0.2261 1.4614 -2.1991
C 1.3014 1.0842 -1.2869
C 1.4858 -0.2529 0.9328
H 1.5907 -1.2692 1.2805
C -1.7337 -1.3930 0.5802
H 2.1509 0.7537 -1.8858
H 0.5336 -0.9276 -0.9346
H 2.2670 0.4269 1.2401
H -1.5138 -1.5434 -0.4672
H -1.3355 -0.3878 2.3645
C 0.0774 0.3006 0.8428
C -1.0523 -0.5141 1.3257
C -2.7989 -2.1719 1.1294
N -3.6646 -2.8112 1.5590
H -0.5591 1.8275 -1.6763

Rotational constants (GHz): 3.509, 0.726, 0.640